## Heats of reaction (calculated, gas phase, 298.15 K, ±2 kJ/mol)

reaction: type, ΔH (kJ/mol), Gibbs energy of reaction (kJ/mol)
C#CCNCC=O + methanol (CO) -> C#CCNCC(O)OC: addition of methanol to the carbonyl group, -62.4, -7.9
C#CCNCCC + methane (C) -> acetylene (C#C) + CCCNCC: exchange of groups with methane, 24.6, 24.9
C#CCNCF + methane (C) -> propyne (C#CC) + CNCF: exchange of groups with methane, 4.0, -0.3